A molecule relaxed and distorted, computed positions (Å). Atoms in the order of the SMILES, hydrogens last

OCCc1cccc(C(F)(F)F)c1

33.3 kJ/mol higher:
atom x y z
O1 -0.986 0.184 3.008
C2 -1.711 -0.666 2.159
C3 -2.015 0.049 0.810
C4 -0.746 0.397 0.064
C5 -0.149 1.659 0.218
C6 1.096 1.902 -0.429
C7 1.743 0.890 -1.164
C8 1.148 -0.308 -1.297
C9 1.765 -1.362 -2.140
F10 1.581 -2.639 -1.661
F11 1.341 -1.335 -3.389
F12 3.133 -1.239 -2.173
C13 -0.082 -0.608 -0.689
H14 -0.122 0.342 2.654
H15 -2.665 -0.840 2.664
H16 -1.203 -1.539 1.965
H17 -2.559 0.963 1.013
H18 -2.633 -0.596 0.192
H19 -0.645 2.397 0.806
H20 1.506 2.899 -0.312
H21 2.676 1.140 -1.652
H22 -0.515 -1.589 -0.780

Relaxed:
atom x y z
O1 -0.989 0.182 3.039
C2 -1.723 -0.640 2.150
C3 -2.000 0.052 0.817
C4 -0.725 0.373 0.091
C5 -0.128 1.629 0.207
C6 1.087 1.905 -0.413
C7 1.727 0.925 -1.160
C8 1.139 -0.329 -1.278
C9 1.790 -1.383 -2.124
F10 1.553 -2.615 -1.658
F11 1.335 -1.353 -3.386
F12 3.116 -1.227 -2.186
C13 -0.074 -0.606 -0.660
H14 -0.129 0.349 2.647
H15 -2.661 -0.861 2.653
H16 -1.201 -1.585 1.974
H17 -2.561 0.967 1.008
H18 -2.623 -0.604 0.206
H19 -0.624 2.397 0.787
H20 1.534 2.883 -0.313
H21 2.672 1.129 -1.641
H22 -0.515 -1.588 -0.761